**Electron affinities of radicals (computed, isolated molecules, 298.15 K, from a machine-learned potential, ±1.9 kJ/mol)**

radical	anion	electron affinity (kJ/mol)
C=NC(=O)[CH]N(C)C	C=NC(=O)[CH-]N(C)C	131
COCC=NC[S]	COCC=NC[S-]	226
C[N]c1ccccc1	C[N-]c1ccccc1	153